**Spiral of single atoms of H, H28, calculated**

Start (Å):
H -0.95 -0.08 -0.01
H -0.87 -1.04 0.05
H 0.12 -1.51 0.02
H 1.22 -1.40 0.05
H 1.91 -0.54 0.03
H 2.09 0.45 0.09
H 1.76 1.35 -0.06
H 1.04 2.13 0.01
H -0.02 2.61 -0.01
H -1.13 2.44 -0.05
H -1.97 2.00 -0.06
H -2.70 1.28 0.03
H -3.04 0.21 0.05
H -3.10 -0.80 0.01
H -2.73 -1.79 -0.08
H -2.13 -2.65 0.02
H -1.19 -3.23 -0.04
H -0.10 -3.61 -0.05
H 0.84 -3.60 0.00
H 2.00 -3.33 0.04
H 2.73 -2.67 -0.05
H 3.42 -1.85 0.02
H 4.10 -0.93 0.08
H 4.13 0.24 -0.03
H 4.08 1.23 0.02
H 3.69 2.28 0.14
H 3.19 3.15 0.02
H 2.37 3.90 -0.01

Relaxed: 13 H2 (hydrogen) and 2 H
Energy released: 1402 kJ/mol, ±2%


**Star of single atoms of F and Li, Li9F11**

Start (Å):
Li (-0.58, 4.73, 0.03); Li (-1.07, 2.89, 0.02); F (-1.77, 1.05, -0.01); Li (-2.54, -0.67, -0.01); F (-2.81, -2.46, -0.05); F (-3.39, -4.18, 0.03); Li (-1.72, -3.67, 0.06); Li (-0.27, -2.66, -0.00); F (1.32, -1.55, 0.01); F (2.91, -0.35, -0.01); Li (4.51, 0.64, 0.12); F (5.81, 1.78, -0.03); F (2.73, 2.06, -0.10); F (1.00, 1.94, 0.04); F (-2.81, 1.97, 0.05); F (-4.69, 1.96, -0.03); Li (-4.37, 0.68, -0.01); F (1.70, -3.74, -0.06); Li (3.08, -4.74, -0.03); Li (3.03, -2.43, 0.01)

Relaxed: Li9F11
Energy released: 2965 kJ/mol, ±2%

Heated to 2200 K, 1.5 ps at each temperature: Li9F9 and 2 F


**Wheel of single atoms of C, Cl and Mg, C5Cl4Mg18**

Start (Å):
Mg 5.57 0.06 -0.00
Mg 5.01 1.88 -0.00
Mg 4.11 3.53 0.04
Mg 2.88 4.78 0.10
Mg 1.01 5.38 0.09
Mg -0.97 5.36 0.03
Mg -2.80 4.84 0.02
Mg -4.00 3.41 -0.04
Mg -5.03 1.92 -0.04
Mg -5.61 0.09 -0.02
Mg -5.03 -1.74 0.01
Mg -4.11 -3.55 0.00
Mg -2.88 -4.84 -0.04
Mg -1.04 -5.25 0.07
Mg 0.97 -5.33 0.09
Mg 2.79 -4.95 -0.04
Mg 4.14 -3.40 0.08
Mg 5.09 -1.88 0.13
C -3.76 -0.02 0.01
C -1.80 0.00 0.05
C 0.04 -0.13 -0.02
C 1.85 -0.12 -0.07
C 3.79 0.07 -0.10
Cl -0.03 -3.74 -0.01
Cl 0.07 -1.83 -0.07
Cl 0.01 1.86 0.04
Cl 0.01 3.71 -0.01

Relaxed: C5Cl4Mg18
Energy released: 2012 kcal/mol, ±2%

Relaxed positions (Å):
Mg (11.73, -1.77, -0.29); Mg (7.93, 1.25, 0.01); Mg (5.50, 2.70, 0.03); Mg (4.24, 5.39, 0.01); Mg (1.38, 6.62, 0.06); Mg (-2.93, 6.12, 0.25); Mg (-5.82, 6.27, 0.09); Mg (-8.46, 5.05, -0.01); Mg (-10.29, 2.87, -0.06); Mg (-12.43, 0.91, -0.11); Mg (-8.93, -2.26, -0.05); Mg (-6.72, -4.12, -0.04); Mg (-4.05, -5.31, -0.03); Mg (-1.23, -5.95, -0.03); Mg (1.74, -6.42, -0.02); Mg (4.65, -6.53, -0.02); Mg (7.46, -5.62, -0.02); Mg (9.55, -3.68, -0.05); C (-9.98, -0.47, -0.06); C (-10.05, 0.78, -0.06); C (3.51, 1.97, 0.07); C (9.40, -1.58, 0.03); C (9.26, -0.34, 0.01); Cl (0.53, -4.30, -0.06); Cl (3.05, 0.29, -0.04); Cl (2.06, 2.97, 0.20); Cl (-0.81, 5.27, 0.46)

Heated to 2200 K, 1.5 ps at each temperature: C5Cl3Mg9, MgCl and 8 Mg